## Calculated reaction thermochemistry (isolated molecules, 298.15 K, ±3 kJ/mol)

reaction,ΔH (kJ/mol)
O=CC1=CC(=O)OC1=O + Cl -> O=CC1(Cl)CC(=O)OC1=O,-38.2
O=CC1=CC(=O)OC1=O + [H][H] -> O=C1C=C(CO)C(=O)O1,-92.2
C#CC1CC(Br)C(=O)O1 + ClCl -> C#CC1CC(Cl)(Br)C(=O)O1 + Cl,-98.0
C#CC1CC(Br)C(=O)O1 + [H][H] -> C=CC1CC(Br)C(=O)O1,-185.5
C#CC1CC(Br)OC1=O -> C#CC1C=COC1=O + Br,74.9
C#CC1CC(Br)OC1=O + [H][H] -> C=CC1CC(Br)OC1=O,-180.9
C#CC1CC(C#C)C(=O)O1 + C -> C#C + C#CC1CC(C)C(=O)O1,11.7
C#CC1CC(C#C)C(=O)O1 + ClCl -> C#CC1OC(=O)C(C#C)C1Cl + Cl,-110.7
C#CC1CC(C#N)C(=O)O1 + C -> C#CC1CC(C)C(=O)O1 + C#N,11.6
C#CC1CC(C#N)C(=O)O1 + ClCl -> C#CC1OC(=O)C(C#N)C1Cl + Cl,-106.7
C#CC1CC(C#N)OC1=O + ClCl -> C#CC1C(=O)OC(C#N)C1Cl + Cl,-106.4
C#CC1CC(C#N)OC1=O + C -> C#C + CC1CC(C#N)OC1=O,8.8